Bond lengths and angles (computed, gas phase, atoms numbered as in the SMILES, hydrogens last)

NC[C@@H]1CC[C@H]2CCN(C(=O)c3cnsc3)[C@@H]2C1

bond: length (Å)
N1-C2: 1.463
C2-C3: 1.522
C3-C4: 1.532
C4-C5: 1.532
C5-C6: 1.515
C6-C7: 1.520
C7-C8: 1.531
C8-N9: 1.478
N9-C10: 1.362
C10=O11: 1.224
C10-C12: 1.489
C12:C13: 1.421
C13:N14: 1.318
N14:S15: 1.646
S15:C16: 1.690
N9-C17: 1.467
C17-C18: 1.515
C18-C3: 1.534
C17-C6: 1.520
C16:C12: 1.373
N1-H19: 1.012
N1-H20: 1.011
C2-H21: 1.096
C2-H22: 1.093
C3-H23: 1.098
C4-H24: 1.089
C4-H25: 1.096
C5-H26: 1.094
C5-H27: 1.091
C6-H28: 1.098
C7-H29: 1.092
C7-H30: 1.088
C8-H31: 1.088
C8-H32: 1.092
C13-H33: 1.080
C16-H34: 1.078
C17-H35: 1.098
C18-H36: 1.089
C18-H37: 1.095

angle: value (degrees)
N1-C2-C3: 111.2
C2-C3-C4: 111.4
C2-C3-C18: 110.3
C4-C3-C18: 112.1
C3-C4-C5: 113.1
C4-C5-C6: 108.4
C5-C6-C7: 121.5
C5-C6-C17: 109.8
C7-C6-C17: 102.0
C6-C7-C8: 101.2
C7-C8-N9: 103.7
C8-N9-C10: 124.0
C8-N9-C17: 110.2
C10-N9-C17: 118.0

NC[C@@H]1CC[C@H]2CCN(C(=O)c3cnsc3)[C@H]2C1

bond: length (Å)
N1-C2: 1.457
C2-C3: 1.534
C3-C4: 1.530
C4-C5: 1.528
C5-C6: 1.526
C6-C7: 1.529
C7-C8: 1.528
C8-N9: 1.465
N9-C10: 1.352
C10=O11: 1.228
C10-C12: 1.489
C12:C13: 1.424
C13:N14: 1.315
N14:S15: 1.645
S15:C16: 1.696
N9-C17: 1.467
C17-C18: 1.529
C18-C3: 1.526
C17-C6: 1.531
C16:C12: 1.374
N1-H19: 1.012
N1-H20: 1.012
C2-H21: 1.091
C2-H22: 1.092
C3-H23: 1.095
C4-H24: 1.092
C4-H25: 1.093
C5-H26: 1.092
C5-H27: 1.091
C6-H28: 1.094
C7-H29: 1.090
C7-H30: 1.088
C8-H31: 1.089
C8-H32: 1.093
C13-H33: 1.080
C16-H34: 1.076
C17-H35: 1.090
C18-H36: 1.089
C18-H37: 1.093

angle: value (degrees)
N1-C2-C3: 116.2
C2-C3-C4: 111.9
C2-C3-C18: 112.9
C4-C3-C18: 108.9
C3-C4-C5: 112.2
C4-C5-C6: 113.8
C5-C6-C7: 116.7
C5-C6-C17: 114.3
C7-C6-C17: 102.0
C6-C7-C8: 102.7
C7-C8-N9: 103.4
C8-N9-C10: 128.6
C8-N9-C17: 111.9
C10-N9-C17: 119.1

C[Si](C)(C)c1ncc(C(F)F)cc1Sc1cccnc1

bond: length (Å)
C1-Si2: 1.867
Si2-C3: 1.868
Si2-C4: 1.860
Si2-C5: 1.908
C5:N6: 1.352
N6:C7: 1.331
C7:C8: 1.393
C8-C9: 1.500
C9-F10: 1.357
C9-F11: 1.357
C8:C12: 1.385
C12:C13: 1.392
C13-S14: 1.772
S14-C15: 1.768
C15:C16: 1.391
C16:C17: 1.388
C17:C18: 1.389
C18:N19: 1.336
N19:C20: 1.331
C13:C5: 1.404
C20:C15: 1.398
C1-H21: 1.092
C1-H22: 1.091
C1-H23: 1.089
C3-H24: 1.092
C3-H25: 1.089
C3-H26: 1.091
C4-H27: 1.090
C4-H28: 1.092
C4-H29: 1.089
C7-H30: 1.082
C9-H31: 1.090
C12-H32: 1.082
C16-H33: 1.081
C17-H34: 1.080
C18-H35: 1.082
C20-H36: 1.084

angle: value (degrees)
C1-Si2-C3: 111.3
C1-Si2-C4: 109.8
C1-Si2-C5: 109.3
C3-Si2-C4: 109.4
C3-Si2-C5: 110.4
C4-Si2-C5: 106.5
Si2-C5-N6: 114.5
Si2-C5-C13: 125.3
N6-C5-C13: 120.2
C5-N6-C7: 119.3
N6-C7-C8: 123.5
C7-C8-C9: 120.8
C7-C8-C12: 118.2
C9-C8-C12: 121.0

C[C@@H](S)CCO

bond: length (Å)
C1-C2: 1.520
C2-S3: 1.828
C2-C4: 1.525
C4-C5: 1.523
C5-O6: 1.414
C1-H7: 1.091
C1-H8: 1.090
C1-H9: 1.088
C2-H10: 1.093
S3-H11: 1.340
C4-H12: 1.093
C4-H13: 1.094
C5-H14: 1.088
C5-H15: 1.097
O6-H16: 0.963

angle: value (degrees)
C1-C2-S3: 110.7
C1-C2-C4: 111.8
S3-C2-C4: 113.6
C2-C4-C5: 115.7
C4-C5-O6: 114.0

C=CC/C=C/C=C/F

bond: length (Å)
C1=C2: 1.332
C2-C3: 1.502
C3-C4: 1.499
C4=C5: 1.339
C5-C6: 1.451
C6=C7: 1.330
C7-F8: 1.341
C1-H9: 1.082
C1-H10: 1.080
C2-H11: 1.084
C3-H12: 1.092
C3-H13: 1.092
C4-H14: 1.085
C5-H15: 1.085
C6-H16: 1.082
C7-H17: 1.080

angle: value (degrees)
C1-C2-C3: 124.3
C2-C3-C4: 111.6
C3-C4-C5: 124.4
C4-C5-C6: 123.6
C5-C6-C7: 122.1
C6-C7-F8: 121.5

C=CC/C=C/C=C\F

bond: length (Å)
C1=C2: 1.332
C2-C3: 1.502
C3-C4: 1.499
C4=C5: 1.339
C5-C6: 1.451
C6=C7: 1.331
C7-F8: 1.344
C1-H9: 1.080
C1-H10: 1.082
C2-H11: 1.085
C3-H12: 1.092
C3-H13: 1.092
C4-H14: 1.086
C5-H15: 1.083
C6-H16: 1.081
C7-H17: 1.078

angle: value (degrees)
C1-C2-C3: 124.3
C2-C3-C4: 111.6
C3-C4-C5: 124.2
C4-C5-C6: 123.2
C5-C6-C7: 124.6
C6-C7-F8: 121.5